Calculated forces (eV/Å, ±0.009) and positions (Å), distorted molecules. Atoms in the order of the SMILES, hydrogens last

## CC(=O)[C@@H]1C[C@@H]1/C=C/CN

Energy above the relaxed shape: 4.481 eV

atom Fx Fy Fz x y z
C1 -3.066 -6.255 6.377 2.520 -1.920 0.123
C2 3.571 -1.637 -2.517 1.123 -1.493 0.784
O3 -0.819 0.673 0.753 0.178 -2.223 0.607
C4 -4.119 3.376 1.660 1.319 -0.238 1.442
C5 0.827 -2.732 -9.202 0.078 0.203 2.500
C6 -3.441 -5.369 1.654 0.353 0.965 1.043
C7 1.789 -0.121 -1.433 -0.770 0.720 0.027
C8 1.192 1.897 2.176 -1.049 1.564 -1.011
C9 3.193 0.200 -0.434 -2.044 1.413 -2.156
N10 -12.312 9.085 3.481 -2.546 0.075 -2.270
H11 -1.161 -0.507 -1.607 3.276 -1.917 1.012
H12 0.738 1.684 0.967 2.324 -2.961 -0.347
H13 2.306 4.890 -5.029 2.860 -1.314 -0.517
H14 0.864 -0.281 0.204 2.283 0.155 1.629
H15 1.884 2.768 5.353 0.410 0.651 3.275
H16 -0.385 0.960 0.319 -0.521 -0.713 2.464
H17 1.242 2.421 0.328 0.731 1.908 1.073
H18 -0.692 0.142 0.424 -0.992 -0.337 -0.092
H19 -1.228 -1.455 -0.694 -0.494 2.579 -0.868
H20 -0.136 -1.095 -0.278 -2.750 2.266 -2.078
H21 -0.745 0.211 0.622 -1.408 1.584 -3.074
H22 7.731 -8.163 0.862 -1.988 -0.575 -2.228
H23 2.764 -0.695 -3.989 -3.264 0.042 -1.253

## CC(C)(C)[C@@H]1NC(=O)[C@H]1CC(=O)O

Energy above the relaxed shape: 1.117 eV

atom Fx Fy Fz x y z
C1 0.121 -0.130 -0.185 0.579 2.364 1.216
C2 -1.683 0.918 0.193 -0.221 1.128 0.802
C3 -0.560 0.481 0.608 -1.613 1.560 0.347
C4 0.130 -0.114 -0.211 -0.336 0.174 1.987
C5 7.659 -2.587 4.161 0.362 0.496 -0.393
N6 -0.935 0.796 -1.675 0.733 1.204 -1.549
C7 -0.130 -0.176 -1.096 0.195 0.264 -2.379
O8 0.168 -0.049 -0.017 0.082 0.186 -3.574
C9 -1.880 0.006 -0.911 -0.136 -0.658 -1.194
C10 0.254 0.195 0.319 0.526 -2.012 -1.309
C11 -0.013 -0.020 0.073 0.126 -2.967 -0.221
O12 -0.003 0.015 -0.011 -0.824 -2.848 0.508
O13 0.010 0.027 -0.039 0.955 -4.027 -0.163
H14 -0.029 -0.027 -0.042 1.594 2.093 1.514
H15 -0.043 -0.038 -0.008 0.101 2.859 2.061
H16 0.003 0.018 0.013 0.639 3.087 0.401
H17 0.006 0.020 -0.011 -1.565 2.163 -0.559
H18 -0.139 0.037 -0.058 -2.082 2.160 1.127
H19 0.004 -0.034 -0.005 -2.259 0.704 0.162
H20 -0.007 0.038 -0.082 -0.859 0.662 2.811
H21 0.004 0.005 -0.066 0.651 -0.122 2.349
H22 -0.002 -0.016 0.008 -0.884 -0.728 1.717
H23 -2.550 0.781 -0.842 1.509 0.072 0.089
H24 -0.155 0.032 0.230 1.271 2.028 -1.758
H25 -0.182 -0.302 -0.393 -1.204 -0.761 -1.015
H26 -0.046 0.109 0.009 0.242 -2.474 -2.259
H27 0.008 0.021 0.027 1.614 -1.930 -1.325
H28 -0.011 -0.007 0.010 0.611 -4.606 0.527

## O=C(O)C(Nc1cccs1)C(=O)O

Energy above the relaxed shape: 1.889 eV

atom Fx Fy Fz x y z
O1 2.622 0.554 1.314 -3.098 -0.762 -0.072
C2 -3.594 -4.673 -4.451 -1.882 -0.960 0.103
O3 1.808 3.670 2.258 -1.381 -2.146 -0.522
C4 1.748 0.578 -1.302 -0.957 -0.123 0.833
N5 -2.752 -1.172 -0.726 0.442 -0.490 0.773
C6 0.301 -0.011 -2.136 1.190 0.144 -0.162
C7 3.139 1.140 1.043 0.799 0.504 -1.442
C8 -1.680 -1.349 0.976 1.946 1.059 -2.164
C9 3.305 2.077 -1.974 3.092 0.884 -1.479
S10 0.467 -0.059 0.995 2.879 0.213 0.043
C11 2.384 0.943 8.406 -1.429 -0.015 2.181
O12 -3.317 -0.280 -4.487 -0.579 -0.006 3.176
O13 -0.777 -0.369 -3.769 -2.714 0.165 2.454
H14 -1.514 -1.024 -0.517 -0.390 -1.987 -0.317
H15 -0.302 0.911 -0.334 -1.053 0.851 0.393
H16 1.163 -0.008 2.224 0.755 -0.531 1.686
H17 -1.958 -0.110 -0.640 -0.160 0.516 -1.814
H18 0.116 0.431 -0.777 1.850 1.459 -3.135
H19 -2.346 -1.340 1.109 4.128 1.333 -1.846
H20 1.188 0.095 2.785 -3.222 0.078 1.493